Computed positions (Å) and forces (kJ/mol/Å, ±0.9), one bond to hydrogen stretched or pressed. Atoms in the order of the SMILES, hydrogens last

| molecule | bond | relaxed length (Å) | length (Å) | force on H, away from its neighbour (kJ/mol/Å) | energy above the relaxed shape (kJ/mol) |
| --- | --- | --- | --- | --- | --- |
| C[C@@H](O)[C@@H](O)c1ccncc1 | C10–H21 | 1.083 | 1.299 | -397.4 | 52.8 |
| O=C/C=C/C=C/OC(F)(F)F | C2–H12 | 1.105 | 1.216 | -226.6 | 14.0 |
| FC(F)/N=C\C=C\[SiH3] | C5–H10 | 1.089 | 1.198 | -257.5 | 15.6 |

**C[C@@H](O)[C@@H](O)c1ccncc1**

| atom | x (Å) | y (Å) | z (Å) | Fx (kJ/mol/Å) | Fy (kJ/mol/Å) | Fz (kJ/mol/Å) |
| --- | --- | --- | --- | --- | --- | --- |
| C1 | -1.097 | -1.782 | 0.380 | 0.7 | -2.3 | -4.6 |
| C2 | 0.379 | -1.570 | 0.643 | 0.0 | -1.1 | 1.3 |
| O3 | 1.120 | -2.775 | 0.452 | -0.3 | -1.2 | 0.1 |
| C4 | 1.037 | -0.578 | -0.318 | 1.7 | 0.1 | -3.5 |
| O5 | 0.969 | -1.061 | -1.642 | -2.3 | 2.8 | 0.1 |
| C6 | 0.386 | 0.773 | -0.245 | -0.4 | 6.1 | 4.9 |
| C7 | 0.586 | 1.590 | 0.865 | -3.1 | 1.3 | -2.5 |
| C8 | -0.066 | 2.815 | 0.927 | 5.4 | -4.4 | 3.1 |
| N9 | -0.882 | 3.271 | -0.027 | -16.2 | -5.8 | -33.5 |
| C10 | -1.056 | 2.484 | -1.091 | -214.0 | 142.6 | -230.9 |
| C11 | -0.455 | 1.240 | -1.247 | -13.6 | 5.3 | -19.8 |
| H12 | -1.259 | -2.077 | -0.656 | 0.3 | 1.0 | 2.5 |
| H13 | -1.659 | -0.871 | 0.576 | -0.9 | 1.7 | 0.5 |
| H14 | -1.486 | -2.563 | 1.033 | -0.6 | -0.6 | 1.2 |
| H15 | 0.529 | -1.203 | 1.664 | -0.2 | 0.2 | 0.3 |
| H16 | 0.631 | -3.502 | 0.841 | 0.7 | 1.3 | 0.0 |
| H17 | 2.084 | -0.482 | -0.010 | -1.1 | 0.1 | 0.3 |
| H18 | 1.257 | -1.978 | -1.601 | 1.5 | -2.5 | 0.6 |
| H19 | 1.244 | 1.288 | 1.668 | 1.5 | -0.4 | 2.0 |
| H20 | 0.078 | 3.465 | 1.781 | -1.5 | -0.8 | -2.3 |
| H21 | -1.846 | 2.944 | -2.014 | 242.4 | -142.7 | 280.8 |
| H22 | -0.627 | 0.648 | -2.132 | 0.1 | -1.0 | -0.6 |

**O=C/C=C/C=C/OC(F)(F)F**

| atom | x (Å) | y (Å) | z (Å) | Fx (kJ/mol/Å) | Fy (kJ/mol/Å) | Fz (kJ/mol/Å) |
| --- | --- | --- | --- | --- | --- | --- |
| O1 | 4.565 | 1.542 | 0.267 | -37.1 | 5.7 | -13.7 |
| C2 | 3.395 | 1.516 | -0.046 | -42.1 | 148.4 | -111.3 |
| C3 | 2.456 | 0.477 | 0.374 | -7.7 | 6.9 | -5.5 |
| C4 | 1.171 | 0.521 | -0.018 | 0.1 | 1.2 | -1.8 |
| C5 | 0.177 | -0.458 | 0.350 | -0.2 | -2.1 | 3.1 |
| C6 | -1.086 | -0.359 | -0.070 | 0.8 | -2.1 | 1.4 |
| O7 | -2.002 | -1.315 | 0.309 | -0.9 | 3.3 | -1.4 |
| C8 | -3.259 | -1.142 | -0.160 | 1.2 | -2.7 | 0.3 |
| F9 | -3.997 | -2.129 | 0.296 | -0.5 | -0.2 | 0.3 |
| F10 | -3.298 | -1.150 | -1.491 | 0.3 | 0.9 | -0.4 |
| F11 | -3.785 | 0.014 | 0.241 | 0.6 | 0.9 | 0.2 |
| H12 | 2.921 | 2.384 | -0.753 | 83.8 | -164.0 | 132.2 |
| H13 | 2.838 | -0.314 | 1.007 | 1.7 | 3.0 | -1.8 |
| H14 | 0.851 | 1.343 | -0.652 | 1.0 | 0.2 | 0.4 |
| H15 | 0.461 | -1.288 | 0.984 | -0.4 | 0.5 | -1.3 |
| H16 | -1.454 | 0.437 | -0.701 | -0.7 | 0.3 | -0.6 |

**FC(F)/N=C\C=C\[SiH3]**

| atom | x (Å) | y (Å) | z (Å) | Fx (kJ/mol/Å) | Fy (kJ/mol/Å) | Fz (kJ/mol/Å) |
| --- | --- | --- | --- | --- | --- | --- |
| F1 | 0.092 | -3.769 | 1.528 | 0.2 | 2.1 | -0.7 |
| C2 | -0.026 | -2.495 | 1.112 | -1.0 | -2.1 | 1.5 |
| F3 | -1.329 | -2.318 | 0.761 | 1.9 | 0.3 | 0.2 |
| N4 | 0.840 | -2.299 | -0.001 | 4.2 | 13.7 | -11.8 |
| C5 | 0.873 | -1.142 | -0.540 | 149.9 | 11.2 | -177.2 |
| C6 | 0.125 | 0.064 | -0.176 | 10.0 | 2.9 | -12.9 |
| C7 | 0.310 | 1.216 | -0.844 | -1.6 | 1.7 | 1.5 |
| Si8 | -0.592 | 2.790 | -0.430 | 0.6 | -0.8 | -1.3 |
| H9 | 0.196 | -1.842 | 1.957 | -0.3 | -0.7 | -1.1 |
| H10 | 1.624 | -1.014 | -1.464 | -162.3 | -25.8 | 198.2 |
| H11 | -0.585 | 0.008 | 0.638 | -0.8 | -2.2 | 1.3 |
| H12 | 1.023 | 1.202 | -1.665 | 0.0 | -1.0 | 0.9 |
| H13 | -1.484 | 2.524 | 0.712 | -0.6 | 0.1 | 1.0 |
| H14 | -1.378 | 3.239 | -1.593 | -0.1 | 0.3 | 0.0 |
| H15 | 0.377 | 3.846 | -0.080 | -0.1 | 0.0 | 0.2 |